**Tautomeric equilibria (computed, gas phase, 298.15 K, ±0.3 kcal/mol)**

tautomer A: tautomer B, ΔH (A to B) (kcal/mol), ΔG (A to B) (kcal/mol), B at equilibrium (%)
OC(=CCl)CF: O=C(CF)CCl, -5.0, -5.5, >99
OC(=CF)CCl: O=C(CF)CCl, -7.2, -7.7, >99